**Electron affinities of radicals (calculated, isolated molecules, 298.15 K, machine-learned potential, ±0.018 eV)**

radical	anion	electron affinity (eV)
[NH]CCSCF	[NH-]CCSCF	1.276
[NH]CCSCCl	[NH-]CCSCCl	1.374